Reaction thermochemistry (computed, gas phase, 298.15 K, from a machine-learned potential, ±0.8 kcal/mol)

| reaction | type | heat of reaction (kcal/mol) | ΔG (kcal/mol) |
| --- | --- | --- | --- |
| CC(C)CC(=O)c1cccc(C2CC2)c1[N+](=O)[O-] + O = CC(C)CC(=O)c1cccc(C2CC2)c1 + O[N+](=O)[O-] | reverse of the nitration of the aromatic ring with nitric acid | 23.5 | 21.8 |
| CC(CCl)CC(=O)c1cccc(C2CC2)c1 + Cl = CC(C)CC(=O)c1cccc(C2CC2)c1 + ClCl | reverse of the chlorination of a saturated carbon | 29.3 | 28.3 |
| CC(C)(Cl)CC(=O)c1cccc(C2CC2)c1 + Cl = CC(C)CC(=O)c1cccc(C2CC2)c1 + ClCl | reverse of the chlorination of a saturated carbon | 32.7 | 31.3 |
| CN=C(CC(C)C)c1cccc(C2CC2)c1 + O = CC(C)CC(=O)c1cccc(C2CC2)c1 + CN | reverse of the imine formation with methylamine | -0.2 | -1.8 |
| CC(C)CC(=O)c1cccc(C2CC2)c1Cl + Cl = CC(C)CC(=O)c1cccc(C2CC2)c1 + ClCl | reverse of the chlorination of the aromatic ring | 24.9 | 24.4 |
| CCC + CCC(=O)c1cccc(C2CC2)c1 = CC(C)CC(=O)c1cccc(C2CC2)c1 + C | reverse of the exchange of groups with methane | -3.9 | -1.6 |
| CC(C)CC(=NO)c1cccc(C2CC2)c1 + O = CC(C)CC(=O)c1cccc(C2CC2)c1 + NO | reverse of the oxime formation | 9.9 | 8.0 |
| COC(O)(CC(C)C)c1cccc(C2CC2)c1 = CC(C)CC(=O)c1cccc(C2CC2)c1 + CO | reverse of the addition of methanol to the carbonyl group | 5.3 | -7.9 |
| CC(C)CC(O)c1cccc(CN)c1 = CC(C)CC(=O)c1cccc(CN)c1 + [H][H] | reverse of the hydrogenation of the C=O bond | 12.0 | 3.3 |
| CC(C)CC(O)(C#N)c1cccc(CN)c1 = CC(C)CC(=O)c1cccc(CN)c1 + C#N | reverse of the addition of hydrogen cyanide to the carbonyl group | 7.2 | -4.3 |
| CC(=O)c1cccc(CN)c1 + CC(C)C = CC(C)CC(=O)c1cccc(CN)c1 + C | reverse of the exchange of groups with methane | -2.4 | -0.5 |
| CC(C)CC(=O)c1cc(Cl)cc(CN)c1 + Cl = CC(C)CC(=O)c1cccc(CN)c1 + ClCl | reverse of the chlorination of the aromatic ring | 29.3 | 28.7 |
| CC(C)CC(O)(O)c1cccc(CN)c1 = CC(C)CC(=O)c1cccc(CN)c1 + O | reverse of the hydration of the carbonyl group | 1.8 | -10.1 |
| CC(C)CC(=O)c1cccc(CN)c1Cl + Cl = CC(C)CC(=O)c1cccc(CN)c1 + ClCl | reverse of the chlorination of the aromatic ring | 25.7 | 24.9 |
| CC(C)C(Cl)C(=O)c1cccc(CN)c1 + Cl = CC(C)CC(=O)c1cccc(CN)c1 + ClCl | reverse of the chlorination of a saturated carbon | 27.5 | 26.5 |
| CC(C)CC(=O)c1cc(CN)ccc1[N+](=O)[O-] + O = CC(C)CC(=O)c1cccc(CN)c1 + O[N+](=O)[O-] | reverse of the nitration of the aromatic ring with nitric acid | 25.9 | 24.2 |
| CN=C(CC(C)C)c1cccc(Cl)c1 + O = CC(C)CC(=O)c1cccc(Cl)c1 + CN | reverse of the imine formation with methylamine | 0.1 | -1.3 |
| CC(C)(Cl)CC(=O)c1cccc(Cl)c1 + Cl = CC(C)CC(=O)c1cccc(Cl)c1 + ClCl | reverse of the chlorination of a saturated carbon | 32.3 | 31.0 |
| CC(C)CC(O)c1cccc(Cl)c1 = CC(C)CC(=O)c1cccc(Cl)c1 + [H][H] | reverse of the hydrogenation of the C=O bond | 12.6 | 3.9 |
| CC(C)CC(=O)c1ccc([N+](=O)[O-])c(Cl)c1 + O = CC(C)CC(=O)c1cccc(Cl)c1 + O[N+](=O)[O-] | reverse of the nitration of the aromatic ring with nitric acid | 22.5 | 21.0 |
| CC(C)CC(=O)c1cccc(Cl)c1[N+](=O)[O-] + O = CC(C)CC(=O)c1cccc(Cl)c1 + O[N+](=O)[O-] | reverse of the nitration of the aromatic ring with nitric acid | 19.9 | 18.3 |
| COC(O)(CC(C)C)c1cccc(Cl)c1 = CC(C)CC(=O)c1cccc(Cl)c1 + CO | reverse of the addition of methanol to the carbonyl group | 6.6 | -6.7 |
| CC(C)CC(O)(O)c1cccc(Cl)c1 = CC(C)CC(=O)c1cccc(Cl)c1 + O | reverse of the hydration of the carbonyl group | 2.6 | -9.3 |
| CC(=O)c1cccc(Cl)c1 + CC(C)C = CC(C)CC(=O)c1cccc(Cl)c1 + C | reverse of the exchange of groups with methane | -2.5 | -0.5 |
| CC(C)CC(O)c1cccc(N(C)C)c1 = CC(C)CC(=O)c1cccc(N(C)C)c1 + [H][H] | reverse of the hydrogenation of the C=O bond | 11.7 | 2.9 |
| CC(C)CC(=O)c1ccc(Cl)c(N(C)C)c1 + Cl = CC(C)CC(=O)c1cccc(N(C)C)c1 + ClCl | reverse of the chlorination of the aromatic ring | 27.4 | 26.1 |
| CC(C)CC(=O)c1cc(N(C)C)ccc1Cl + Cl = CC(C)CC(=O)c1cccc(N(C)C)c1 + ClCl | reverse of the chlorination of the aromatic ring | 25.6 | 24.9 |
| CC(C)CC(=O)c1cccc(N(C)CCl)c1 + Cl = CC(C)CC(=O)c1cccc(N(C)C)c1 + ClCl | reverse of the chlorination of a saturated carbon | 33.1 | 32.1 |
| COC(O)(CC(C)C)c1cccc(N(C)C)c1 = CC(C)CC(=O)c1cccc(N(C)C)c1 + CO | reverse of the addition of methanol to the carbonyl group | 5.8 | -7.6 |
| CC(C)CC(O)(O)c1cccc(N(C)C)c1 = CC(C)CC(=O)c1cccc(N(C)C)c1 + O | reverse of the hydration of the carbonyl group | 1.7 | -10.2 |
| CC(C)CC(=O)c1ccc([N+](=O)[O-])c(N(C)C)c1 + O = CC(C)CC(=O)c1cccc(N(C)C)c1 + O[N+](=O)[O-] | reverse of the nitration of the aromatic ring with nitric acid | 23.3 | 21.6 |
| CC(=O)c1cccc(N(C)C)c1 + CC(C)C = CC(C)CC(=O)c1cccc(N(C)C)c1 + C | reverse of the exchange of groups with methane | -2.4 | -0.4 |